**Conformers, calculated (gas phase, atoms numbered as in the SMILES, hydrogens last, from a machine-learned potential, ±0.4 kJ/mol)**

O=C(c1ccc[nH]1)c1nnnc(C(F)(F)F)c1C(=O)OC(F)(F)F

conformer,shape,energy above the lowest (kJ/mol)
1,O1-C2-C3-C4 -179°; O1-C2-C8-N9 -167°; N11-C12-C13-F14 89°; C12-C17-C18-O19 72°; C17-C18-O20-C21 180°,0.00
2,O1-C2-C3-C4 179°; O1-C2-C8-N9 157°; N11-C12-C13-F14 160°; C12-C17-C18-O19 100°; C17-C18-O20-C21 179°,0.12
3,O1-C2-C3-C4 -2°; O1-C2-C8-N9 -175°; N11-C12-C13-F14 85°; C12-C17-C18-O19 76°; C17-C18-O20-C21 180°; hydrogen bond N7-H···N9 2.08 Å,0.36
4,O1-C2-C3-C4 3°; O1-C2-C8-N9 172°; N11-C12-C13-F14 -60°; C12-C17-C18-O19 87°; C17-C18-O20-C21 -180°; hydrogen bond N7-H···N9 2.09 Å,0.70

NCc1ccc2c(O)c[nH]c2c1

conformer,shape,energy above the lowest (kJ/mol)
1,H13-N1-C2-C3 -60°; N1-C2-C3-C4 78°; C6-C7-O8-H19 3°,0.00
2,H13-N1-C2-C3 -60°; N1-C2-C3-C4 77°; C6-C7-O8-H19 180°,0.47
3,H13-N1-C2-C3 175°; N1-C2-C3-C4 153°; C6-C7-O8-H19 -180°,0.51
4,H13-N1-C2-C3 64°; N1-C2-C3-C4 51°; C6-C7-O8-H19 0°,0.72

C/C(=C/C(N)=O)c1ccc(F)cc1

conformer,shape,energy above the lowest (kJ/mol)
1,C2-C3-C4-N5 45°; C3-C4-N5-H18 -15°; C1-C2-C7-C8 55°,0.00
2,C2-C3-C4-N5 -174°; C3-C4-N5-H18 175°; C1-C2-C7-C8 -120°,5.16

FC(F)(F)O[C@@H]1N[C@@H]1c1ccncc1

conformer,shape,energy above the lowest (kJ/mol)
1,F1-C2-O5-C6 -59°; C2-O5-C6-N7 165°; N7-C8-C9-C10 -10°,0.00
2,F1-C2-O5-C6 177°; C2-O5-C6-N7 -94°; N7-C8-C9-C10 -8°,0.85
3,F1-C2-O5-C6 -57°; C2-O5-C6-N7 168°; N7-C8-C9-C10 -21°,8.61

FC(F)(F)O[C@@H]1N[C@H]1c1ccncc1

conformer,shape,energy above the lowest (kJ/mol)
1,F1-C2-O5-C6 177°; C2-O5-C6-N7 159°; N7-C8-C9-C10 -171°,0.00
2,F1-C2-O5-C6 179°; C2-O5-C6-N7 157°; N7-C8-C9-C10 30°,3.13
3,F1-C2-O5-C6 178°; C2-O5-C6-N7 154°; N7-C8-C9-C10 144°,7.62

CC(=O)Oc1ccc(CC#N)[nH]1

conformer,shape,energy above the lowest (kJ/mol)
1,C1-C2-O4-C5 180°; C2-O4-C5-C6 176°; C7-C8-C9-C10 130°; hydrogen bond N12-H···O3 2.03 Å,0.00
2,C1-C2-O4-C5 -179°; C2-O4-C5-C6 -1°; C7-C8-C9-C10 147°,5.22
3,C1-C2-O4-C5 1°; C2-O4-C5-C6 87°; C7-C8-C9-C10 150°,21.15